Bonds broken and formed (computed, isolated molecules, 298.15 K, bond dissociation enthalpies in kJ/mol, machine-learned potential, ±1.9 kJ/mol)

C#CCC1C=C1 + CCl -> C#CCC1C=C1C + Cl
Broken: C-H in C#CCC1C=C1 453.2, C-Cl in CCl 349.7
Formed: C-C in C#CCC1C=C1C 426.2, H-Cl in Cl 431.1
ΔH = 802.9 - 857.3 = -54.4 kJ/mol